Calculated torsional profiles (isolated molecules, the rest relaxed at each angle, atoms numbered as in the SMILES, hydrogens last, machine-learned potential, ±0.4 kJ/mol)

**C=C/C=N/c1ccc(Cl)cc1**

C1-C2-C3-N4 angle (degrees): torsional energy (kJ/mol)
0: 11.3
30: 13.3
60: 21.7
90: 31.1
120: 18.3
150: 0.9
180: 0.0
210: 0.9
240: 18.3
270: 31.1
300: 21.7
330: 13.3

**CC(C)[N@@]1C[C@@H]1[N+](=O)[O-]**

C1-C2-N4-C5 angle (degrees): torsional energy (kJ/mol)
0: 17.3
30: 25.7
60: 16.9
90: 13.4
120: 16.0
150: 21.2
180: 8.2
210: 0.0
240: 12.4
270: 21.5
300: 15.4
330: 12.5

**CCC#CCc1ccc(C)cc1**

C4-C5-C6-C7 angle (degrees): torsional energy (kJ/mol)
0: 0.0
30: 0.5
60: 1.9
90: 2.5
120: 1.9
150: 0.6
180: 0.0
210: 0.6
240: 1.9
270: 2.5
300: 1.9
330: 0.5

**c1ccc(CC2CCC2)cc1**

C3-C4-C5-C6 angle (degrees): torsional energy (kJ/mol)
0: 5.3
30: 4.4
60: 1.5
90: 0.0
120: 1.6
150: 4.4
180: 5.3
210: 4.4
240: 1.6
270: 0.0
300: 1.5
330: 4.4